## Enthalpies of isomers of C11H19NOS2, calculated (gas phase, 298.15 K, ±0.03 eV)

isomer: relative enthalpy (eV)
- C1CS[C@H](O[C@H]2C[C@@H]3CSCC[C@@H]3N2)C1: 0.000
- C1CCS[C@]23NCS[C@H]2CCO[C@H]3CC1: 0.547
- C1CN[C@H]2COC[C@H]3CCSC[C@]32SC1: 0.741